## Conformers, computed (gas phase, atoms numbered as in the SMILES, hydrogens last, from a machine-learned potential, ±0.004 eV)

### N#CC[C@H](O)/C=C\Cl

{"conformer": "1", "shape": "C2-C3-C4-O5 -59°; C3-C4-O5-H12 65°; C3-C4-C6-C7 -80°", "energy_above_the_lowest_ev": 0.000}
{"conformer": "2", "shape": "C2-C3-C4-O5 61°; C3-C4-O5-H12 -61°; C3-C4-C6-C7 -84°", "energy_above_the_lowest_ev": 0.027}
{"conformer": "3", "shape": "C2-C3-C4-O5 -177°; C3-C4-O5-H12 -179°; C3-C4-C6-C7 -118°", "energy_above_the_lowest_ev": 0.038}

### N#CC[C@H](O)/C=C/c1ccco1

{"conformer": "1", "shape": "C2-C3-C4-O5 -60°; C3-C4-O5-H16 65°; C3-C4-C6-C7 120°; C6-C7-C8-C9 179°", "energy_above_the_lowest_ev": 0.000}
{"conformer": "2", "shape": "C2-C3-C4-O5 -173°; C3-C4-O5-H16 -171°; C3-C4-C6-C7 -115°; C6-C7-C8-C9 -178°", "energy_above_the_lowest_ev": 0.009}
{"conformer": "3", "shape": "C2-C3-C4-O5 67°; C3-C4-O5-H16 -166°; C3-C4-C6-C7 -125°; C6-C7-C8-C9 179°", "energy_above_the_lowest_ev": 0.035}
{"conformer": "4", "shape": "C2-C3-C4-O5 -64°; C3-C4-O5-H16 -179°; C3-C4-C6-C7 -121°; C6-C7-C8-C9 180°", "energy_above_the_lowest_ev": 0.043}
{"conformer": "5", "shape": "C2-C3-C4-O5 60°; C3-C4-O5-H16 -74°; C3-C4-C6-C7 1°; C6-C7-C8-C9 -178°", "energy_above_the_lowest_ev": 0.047}

### N#CC[C@H](O)/C=C\c1ccco1

{"conformer": "1", "shape": "C2-C3-C4-O5 -59°; C3-C4-O5-H16 66°; C3-C4-C6-C7 -84°; C6-C7-C8-C9 -173°", "energy_above_the_lowest_ev": 0.000}
{"conformer": "2", "shape": "C2-C3-C4-O5 -178°; C3-C4-O5-H16 172°; C3-C4-C6-C7 -166°; C6-C7-C8-C9 171°", "energy_above_the_lowest_ev": 0.029}
{"conformer": "3", "shape": "C2-C3-C4-O5 -66°; C3-C4-O5-H16 167°; C3-C4-C6-C7 -87°; C6-C7-C8-C9 -174°", "energy_above_the_lowest_ev": 0.052}
{"conformer": "4", "shape": "C2-C3-C4-O5 67°; C3-C4-O5-H16 -175°; C3-C4-C6-C7 -95°; C6-C7-C8-C9 -171°", "energy_above_the_lowest_ev": 0.057}
{"conformer": "5", "shape": "C2-C3-C4-O5 -66°; C3-C4-O5-H16 168°; C3-C4-C6-C7 -165°; C6-C7-C8-C9 172°", "energy_above_the_lowest_ev": 0.061}

### N#CC[C@H](O)/C=C\c1ccncc1

{"conformer": "1", "shape": "C2-C3-C4-O5 -175°; C3-C4-O5-H17 -177°; C3-C4-C6-C7 -124°; C6-C7-C8-C9 50°", "energy_above_the_lowest_ev": 0.000}
{"conformer": "2", "shape": "C2-C3-C4-O5 63°; C3-C4-O5-H17 -74°; C3-C4-C6-C7 -143°; C6-C7-C8-C9 145°", "energy_above_the_lowest_ev": 0.000}

### N#CC/C=C/[C@H](N)O

{"conformer": "1", "shape": "C2-C3-C4-C5 0°; C4-C5-C6-N7 118°; C5-C6-N7-H14 80°; C5-C6-O8-H16 162°", "energy_above_the_lowest_ev": 0.000}
{"conformer": "2", "shape": "C2-C3-C4-C5 0°; C4-C5-C6-N7 127°; C5-C6-N7-H14 174°; C5-C6-O8-H16 -173°", "energy_above_the_lowest_ev": 0.007}
{"conformer": "3", "shape": "C2-C3-C4-C5 -121°; C4-C5-C6-N7 116°; C5-C6-N7-H14 179°; C5-C6-O8-H16 -69°", "energy_above_the_lowest_ev": 0.033}
{"conformer": "4", "shape": "C2-C3-C4-C5 -4°; C4-C5-C6-N7 -118°; C5-C6-N7-H14 73°; C5-C6-O8-H16 164°", "energy_above_the_lowest_ev": 0.036}
{"conformer": "5", "shape": "C2-C3-C4-C5 123°; C4-C5-C6-N7 -125°; C5-C6-N7-H14 -63°; C5-C6-O8-H16 -56°", "energy_above_the_lowest_ev": 0.050}

### N#CC/C=C/[C@H](O)B(O)O

{"conformer": "1", "shape": "C2-C3-C4-C5 -123°; C4-C5-C6-O7 -123°; C5-C6-O7-H16 56°; C5-C6-B8-O9 -58°; C6-B8-O9-H17 -179°; hydrogen bond O10-H···O7 2.11 Å", "energy_above_the_lowest_ev": 0.000}
{"conformer": "2", "shape": "C2-C3-C4-C5 123°; C4-C5-C6-O7 -126°; C5-C6-O7-H16 57°; C5-C6-B8-O9 -61°; C6-B8-O9-H17 -180°; hydrogen bond O10-H···O7 2.12 Å", "energy_above_the_lowest_ev": 0.025}
{"conformer": "3", "shape": "C2-C3-C4-C5 120°; C4-C5-C6-O7 -130°; C5-C6-O7-H16 62°; C5-C6-B8-O9 -49°; C6-B8-O9-H17 4°; hydrogen bond O10-H···O7 2.13 Å", "energy_above_the_lowest_ev": 0.090}
{"conformer": "4", "shape": "C2-C3-C4-C5 -122°; C4-C5-C6-O7 -128°; C5-C6-O7-H16 61°; C5-C6-B8-O9 -51°; C6-B8-O9-H17 3°; hydrogen bond O10-H···O7 2.13 Å", "energy_above_the_lowest_ev": 0.092}